**Bond dissociation enthalpy by substituent, calculated (gas phase, 298.15 K, machine-learned potential, ±0.5 kcal/mol)**

substituent: molecule, product, bond dissociation enthalpy (kcal/mol)
- dimethylamino: COCC#CCN(C)C, COCC#C[CH]N(C)C + [H], 80.6
- cyano: COCC#CCC#N, COCC#C[CH]C#N + [H], 83.5
- methoxycarbonyl: COCC#CCC(=O)OC, COCC#C[CH]C(=O)OC + [H], 84.9
- cyclopropyl: COCC#CCC1CC1, COCC#C[CH]C1CC1 + [H], 86.2
- chloro: COCC#CCCl, COCC#C[CH]Cl + [H], 87.0
- bromo: COCC#CCBr, COCC#C[CH]Br + [H], 88.2
- methyl: CCC#CCOC, C[CH]C#CCOC + [H], 88.5
- ethyl: CCCC#CCOC, CC[CH]C#CCOC + [H], 88.7
- tert-butyl: COCC#CCC(C)(C)C, COCC#C[CH]C(C)(C)C + [H], 89.8
- aminomethyl: COCC#CCCN, COCC#C[CH]CN + [H], 89.9
- H: CC#CCOC, [CH2]C#CCOC + [H], 91.1
- trifluoromethyl: COCC#CCC(F)(F)F, COCC#C[CH]C(F)(F)F + [H], 92.0